Geometry, computed (isolated molecules, Å, at the energy minimum)

17
C3H11NSSi
H 0.60 0.19 -2.09
H 1.93 -3.04 1.42
H -0.88 2.14 -1.99
S -0.30 -1.16 -0.34
H 0.83 0.43 1.09
N -2.26 1.32 -0.67
C 1.08 -0.53 0.64
H 2.62 -1.19 2.80
H -1.08 -0.30 -2.37
H -0.19 1.84 -0.40
Si 1.51 -1.75 2.01
H -2.59 2.21 -0.31
H 0.35 -1.96 2.88
H 1.95 -0.39 0.00
H -2.30 0.66 0.09
C -0.89 1.45 -1.15
C -0.39 0.10 -1.63
SMILES: NCCSC[SiH3]